Enthalpies of homolysis (computed, gas phase, 298.15 K, ±3 kJ/mol)

CC(=O)c1cccc2cc(N(C)C)[nH]c12

bond	radicals formed	enthalpy of homolysis (kJ/mol)
C-H	CC(=O)c1cccc2[c]c(N(C)C)[nH]c12 + hydrogen atom ([H])	503
C-H	CC(=O)c1c[c]cc2cc(N(C)C)[nH]c12 + hydrogen atom ([H])	473
C-H	CC(=O)c1cc[c]c2cc(N(C)C)[nH]c12 + hydrogen atom ([H])	472
C-H	CC(=O)c1[c]ccc2cc(N(C)C)[nH]c12 + hydrogen atom ([H])	470
C-C	acetyl radical (C[C]=O) + CN(C)c1cc2ccc[c]c2[nH]1	439
C-N	CC(=O)c1cccc2c[c][nH]c12 + C[N]C	432
C-H	[CH2]C(=O)c1cccc2cc(N(C)C)[nH]c12 + hydrogen atom ([H])	404
C-H	[CH2]N(C)c1cc2cccc(C(C)=O)c2[nH]1 + hydrogen atom ([H])	382
N-H	CC(=O)c1cccc2c1[N]C(N(C)C)=C2 + hydrogen atom ([H])	364
C-C	methyl radical ([CH3]) + CN(C)c1cc2cccc([C]=O)c2[nH]1	362
C-N	C[N]c1cc2cccc(C(C)=O)c2[nH]1 + methyl radical ([CH3])	267

CC(=O)c1cccc2cc(N)[nH]c12

bond	radicals formed	enthalpy of homolysis (kJ/mol)
C-H	CC(=O)c1cccc2[c]c(N)[nH]c12 + hydrogen atom ([H])	505
C-H	CC(=O)c1c[c]cc2cc(N)[nH]c12 + hydrogen atom ([H])	473
C-H	CC(=O)c1cc[c]c2cc(N)[nH]c12 + hydrogen atom ([H])	472
C-H	CC(=O)c1[c]ccc2cc(N)[nH]c12 + hydrogen atom ([H])	471
C-N	CC(=O)c1cccc2c[c][nH]c12 + amino radical ([NH2])	461
C-C	acetyl radical (C[C]=O) + Nc1cc2ccc[c]c2[nH]1	438
C-H	[CH2]C(=O)c1cccc2cc(N)[nH]c12 + hydrogen atom ([H])	404
N-H	CC(=O)c1cccc2c1[N]C(N)=C2 + hydrogen atom ([H])	370
C-C	methyl radical ([CH3]) + Nc1cc2cccc([C]=O)c2[nH]1	362
N-H	CC(=O)c1cccc2cc([NH])[nH]c12 + hydrogen atom ([H])	341

CC(=O)c1cccc2cc(S(C)(=O)=O)[nH]c12

bond	radicals formed	enthalpy of homolysis (kJ/mol)
C-H	CC(=O)c1cccc2[c]c(S(C)(=O)=O)[nH]c12 + hydrogen atom ([H])	508
C-H	CC(=O)c1c[c]cc2cc(S(C)(=O)=O)[nH]c12 + hydrogen atom ([H])	475
C-H	CC(=O)c1cc[c]c2cc(S(C)(=O)=O)[nH]c12 + hydrogen atom ([H])	475
C-H	CC(=O)c1[c]ccc2cc(S(C)(=O)=O)[nH]c12 + hydrogen atom ([H])	470
C-H	[CH2]S(=O)(=O)c1cc2cccc(C(C)=O)c2[nH]1 + hydrogen atom ([H])	434
C-C	acetyl radical (C[C]=O) + CS(=O)(=O)c1cc2ccc[c]c2[nH]1	433
N-H	CC(=O)c1cccc2c1[N]C(S(C)(=O)=O)=C2 + hydrogen atom ([H])	416
C-H	[CH2]C(=O)c1cccc2cc(S(C)(=O)=O)[nH]c12 + hydrogen atom ([H])	405
C-S	CC(=O)c1cccc2c[c][nH]c12 + C[S](=O)=O	367
C-C	methyl radical ([CH3]) + CS(=O)(=O)c1cc2cccc([C]=O)c2[nH]1	364
C-S	CC(=O)c1cccc2cc([S](=O)=O)[nH]c12 + methyl radical ([CH3])	303

CC(=O)c1cccc2cc([N+](=O)[O-])[nH]c12

bond	radicals formed	enthalpy of homolysis (kJ/mol)
C-H	CC(=O)c1cccc2[c]c([N+](=O)[O-])[nH]c12 + hydrogen atom ([H])	511
C-H	CC(=O)c1cc[c]c2cc([N+](=O)[O-])[nH]c12 + hydrogen atom ([H])	476
C-H	CC(=O)c1c[c]cc2cc([N+](=O)[O-])[nH]c12 + hydrogen atom ([H])	475
C-H	CC(=O)c1[c]ccc2cc([N+](=O)[O-])[nH]c12 + hydrogen atom ([H])	471
C-C	acetyl radical (C[C]=O) + O=[N+]([O-])c1cc2ccc[c]c2[nH]1	433
N-H	CC(=O)c1cccc2c1[N]C([N+](=O)[O-])=C2 + hydrogen atom ([H])	419
C-H	[CH2]C(=O)c1cccc2cc([N+](=O)[O-])[nH]c12 + hydrogen atom ([H])	405
C-C	methyl radical ([CH3]) + O=[C]c1cccc2cc([N+](=O)[O-])[nH]c12	365
C-N	CC(=O)c1cccc2c[c][nH]c12 + O=[N+][O-]	326

CC(C)(C)c1cc2cccc(C(=O)O)c2[nH]1

bond	radicals formed	enthalpy of homolysis (kJ/mol)
C-H	CC(C)(C)c1[c]c2cccc(C(=O)O)c2[nH]1 + hydrogen atom ([H])	501
C-H	CC(C)(C)c1cc2cc[c]c(C(=O)O)c2[nH]1 + hydrogen atom ([H])	478
C-H	CC(C)(C)c1cc2c[c]cc(C(=O)O)c2[nH]1 + hydrogen atom ([H])	474
C-C	CC(C)(C)c1cc2ccc[c]c2[nH]1 + O=[C]O	473
C-H	CC(C)(C)c1cc2[c]ccc(C(=O)O)c2[nH]1 + hydrogen atom ([H])	472
O-H	CC(C)(C)c1cc2cccc(C([O])=O)c2[nH]1 + hydrogen atom ([H])	464
C-O	CC(C)(C)c1cc2cccc([C]=O)c2[nH]1 + hydroxyl radical ([OH])	461
C-C	tert-butyl radical (C[C](C)C) + O=C(O)c1cccc2c[c][nH]c12	454
C-H	[CH2]C(C)(C)c1cc2cccc(C(=O)O)c2[nH]1 + hydrogen atom ([H])	429
N-H	CC(C)(C)C1=Cc2cccc(C(=O)O)c2[N]1 + hydrogen atom ([H])	418
C-C	methyl radical ([CH3]) + C[C](C)c1cc2cccc(C(=O)O)c2[nH]1	308

CC(C)(C)c1cc2cccc(C(F)(F)F)c2[nH]1

bond	radicals formed	enthalpy of homolysis (kJ/mol)
C-H	CC(C)(C)c1[c]c2cccc(C(F)(F)F)c2[nH]1 + hydrogen atom ([H])	501
C-F	CC(C)(C)c1cc2cccc([C](F)F)c2[nH]1 + fluorine atom ([F])	497
C-H	CC(C)(C)c1cc2cc[c]c(C(F)(F)F)c2[nH]1 + hydrogen atom ([H])	476
C-H	CC(C)(C)c1cc2c[c]cc(C(F)(F)F)c2[nH]1 + hydrogen atom ([H])	475
C-H	CC(C)(C)c1cc2[c]ccc(C(F)(F)F)c2[nH]1 + hydrogen atom ([H])	474
C-C	CC(C)(C)c1cc2ccc[c]c2[nH]1 + F[C](F)F	470
C-C	tert-butyl radical (C[C](C)C) + FC(F)(F)c1cccc2c[c][nH]c12	452
C-H	[CH2]C(C)(C)c1cc2cccc(C(F)(F)F)c2[nH]1 + hydrogen atom ([H])	425
N-H	CC(C)(C)C1=Cc2cccc(C(F)(F)F)c2[N]1 + hydrogen atom ([H])	399
C-C	methyl radical ([CH3]) + C[C](C)c1cc2cccc(C(F)(F)F)c2[nH]1	307